Distorted molecules, calculated positions (Å) and forces (eV/Å, ±0.009). Atoms in the order of the SMILES, hydrogens last

C#C[C@H](C=C)OC/C=C\CCl

Energy above the relaxed shape: 0.589 eV

atom,x (Å),y (Å),z (Å),Fx (eV/Å),Fy (eV/Å),Fz (eV/Å)
C1,-3.023,0.801,-2.451,-0.035,0.013,-0.005
C2,-2.187,0.629,-1.601,1.242,-0.786,0.328
C3,-1.113,0.302,-0.590,-6.932,6.327,2.801
C4,-1.861,-0.142,0.695,1.150,-0.667,-0.915
C5,-1.567,-1.325,1.230,-0.137,-0.045,0.217
O6,-0.554,1.635,-0.282,0.370,-1.371,-0.347
C7,0.656,1.476,0.448,0.101,0.196,-0.001
C8,1.751,0.971,-0.440,0.014,0.071,0.022
C9,2.435,-0.170,-0.315,0.022,-0.030,0.015
C10,2.254,-1.185,0.759,0.036,0.004,-0.018
Cl11,1.795,-2.763,0.027,-0.007,-0.006,-0.003
H12,-3.752,0.956,-3.207,-0.032,0.050,0.048
H13,-0.470,-0.342,-0.909,4.092,-3.866,-1.939
H14,-2.598,0.513,1.144,0.132,0.163,-0.319
H15,-0.836,-1.981,0.774,-0.021,-0.007,0.032
H16,-2.064,-1.674,2.124,0.009,-0.049,0.020
H17,0.496,0.836,1.318,-0.005,-0.010,0.018
H18,0.901,2.474,0.807,0.035,0.019,0.029
H19,1.979,1.612,-1.284,-0.002,-0.003,0.001
H20,3.194,-0.407,-1.051,-0.012,-0.011,0.002
H21,3.179,-1.371,1.298,-0.012,0.002,-0.001
H22,1.469,-0.933,1.462,-0.009,0.006,0.016

CP(C)c1cccc(-c2ccncc2)c1

Energy above the relaxed shape: 1.091 eV

atom,x (Å),y (Å),z (Å),Fx (eV/Å),Fy (eV/Å),Fz (eV/Å)
C1,0.620,3.121,1.695,-0.012,-0.001,-0.005
P2,2.117,2.388,0.919,-0.030,-0.015,-0.003
C3,1.850,2.962,-0.806,-0.005,0.009,-0.006
C4,1.581,0.639,0.788,0.079,-0.066,-0.023
C5,2.380,-0.338,1.384,0.015,0.026,0.022
C6,2.007,-1.678,1.344,0.092,-0.065,-0.004
C7,0.835,-2.057,0.708,0.108,0.129,-0.035
C8,0.022,-1.098,0.096,-1.481,-1.428,0.189
C9,-1.327,-1.612,-0.524,8.540,10.565,-5.192
C10,-1.640,-0.879,-1.768,-1.303,-1.902,1.205
C11,-2.828,-1.280,-2.365,0.969,0.873,-0.239
N12,-3.623,-2.237,-1.876,-0.165,-0.811,0.920
C13,-3.222,-2.822,-0.746,-1.212,-0.188,-0.923
C14,-2.054,-2.493,-0.071,-5.124,-6.726,3.903
C15,0.408,0.241,0.145,-0.441,-0.093,-0.216
H16,-0.292,2.885,1.143,0.009,0.001,0.005
H17,0.522,2.751,2.714,0.005,0.003,-0.004
H18,0.738,4.204,1.736,0.002,0.000,0.000
H19,2.582,2.497,-1.464,0.005,-0.005,-0.001
H20,0.848,2.742,-1.176,-0.001,-0.001,0.005
H21,2.002,4.041,-0.838,0.008,0.004,-0.001
H22,3.295,-0.042,1.881,-0.018,-0.005,-0.006
H23,2.636,-2.428,1.805,0.010,0.009,0.003
H24,0.556,-3.101,0.660,-0.009,0.000,0.044
H25,-1.034,-0.114,-2.233,0.158,-0.146,0.349
H26,-3.157,-0.813,-3.283,-0.063,-0.016,-0.054
H27,-3.875,-3.592,-0.353,-0.027,0.008,-0.037
H28,-1.806,-2.993,0.854,-0.113,-0.170,0.080
H29,-0.240,0.984,-0.306,0.004,0.010,0.022

N#C[C@H](O)C(=O)CCF

Energy above the relaxed shape: 3.323 eV

atom,x (Å),y (Å),z (Å),Fx (eV/Å),Fy (eV/Å),Fz (eV/Å)
N1,2.396,-1.865,1.085,-5.183,5.806,-0.642
C2,1.615,-0.884,1.038,9.206,-11.344,1.243
C3,1.066,0.309,1.261,0.854,6.881,1.109
O4,0.867,0.849,2.637,5.261,-0.882,-2.210
C5,-0.180,0.189,0.577,-5.678,0.385,-3.467
O6,-1.291,0.377,1.066,1.579,0.152,0.901
C7,-0.251,-0.291,-0.911,4.921,-4.849,2.913
C8,-1.358,0.160,-1.663,-3.567,-1.490,-3.480
F9,-1.173,1.428,-1.938,0.835,4.324,-0.651
H10,1.687,1.074,0.679,-0.682,-0.737,0.648
H11,0.018,0.657,2.484,-6.468,-0.249,1.522
H12,-0.267,-1.541,-0.751,-0.153,3.186,-0.575
H13,0.783,-0.152,-1.426,-1.921,0.007,0.555
H14,-2.410,0.161,-1.286,1.089,-1.073,0.431
H15,-1.364,-0.315,-2.714,-0.094,-0.118,1.704

CC(C)=C[C@H]1CO1

Energy above the relaxed shape: 1.063 eV

atom,x (Å),y (Å),z (Å),Fx (eV/Å),Fy (eV/Å),Fz (eV/Å)
C1,-0.117,2.167,0.854,-3.049,-0.905,0.195
C2,0.059,0.847,0.135,4.925,4.255,1.393
C3,1.497,0.636,-0.278,0.505,-0.653,0.316
C4,-0.896,0.062,-0.058,-6.124,-5.433,-1.043
C5,-0.811,-1.310,-0.756,1.769,0.687,-1.211
C6,-0.478,-2.553,0.026,0.328,0.139,-6.566
O7,-1.764,-2.311,-0.476,-1.155,0.559,0.412
H8,0.455,2.279,1.744,0.859,-0.086,0.521
H9,-1.216,2.220,1.216,1.651,0.267,-0.782
H10,0.104,2.948,0.160,0.038,0.787,-0.224
H11,1.649,-0.347,-0.759,0.077,0.452,0.381
H12,2.174,0.755,0.610,-0.658,-0.414,-0.644
H13,1.866,1.397,-0.967,-0.330,0.105,-0.151
H14,-1.963,0.214,0.294,1.461,0.303,-0.252
H15,-0.468,-1.237,-1.884,-0.741,-0.421,2.280
H16,-0.242,-2.536,0.973,0.484,0.356,5.054
H17,0.046,-3.307,-0.565,-0.040,0.004,0.321

COC(=O)[C@H]1C[C@H]1F

Energy above the relaxed shape: 0.224 eV

atom,x (Å),y (Å),z (Å),Fx (eV/Å),Fy (eV/Å),Fz (eV/Å)
C1,1.333,-1.263,1.976,1.596,-2.049,1.106
O2,1.274,-0.620,0.747,1.277,0.695,-0.495
C3,0.066,-0.425,0.279,-1.292,0.837,-0.895
O4,-0.931,-0.826,0.812,-0.382,-0.250,0.249
C5,0.076,0.405,-0.980,-0.566,-1.769,1.357
C6,-1.228,0.422,-1.752,-0.437,-0.526,-0.801
C7,-0.777,1.596,-1.035,0.214,2.399,0.398
F8,-1.438,1.996,0.108,0.281,-0.273,-0.555
H9,0.948,-2.288,1.888,-0.096,0.323,0.050
H10,0.802,-0.766,2.763,-0.347,0.457,0.164
H11,2.415,-1.371,2.263,-1.060,0.402,-0.427
H12,0.992,0.351,-1.478,1.121,0.339,-0.778
H13,-2.052,-0.120,-1.302,0.251,-0.012,-0.045
H14,-1.163,0.433,-2.838,-0.124,-0.024,0.339
H15,-0.365,2.469,-1.571,-0.437,-0.548,0.333

O=COC(F)(F)F

Energy above the relaxed shape: 0.802 eV

atom,x (Å),y (Å),z (Å),Fx (eV/Å),Fy (eV/Å),Fz (eV/Å)
O1,1.473,-0.899,0.662,-1.922,3.903,3.259
C2,0.829,0.048,1.207,0.101,-7.241,-10.796
O3,-0.269,0.559,0.468,0.533,0.619,1.676
C4,-0.635,0.071,-0.763,0.541,-0.244,0.365
F5,-0.974,-1.205,-0.702,-0.032,0.006,-0.017
F6,0.328,0.218,-1.654,-0.013,0.012,-0.030
F7,-1.683,0.771,-1.150,0.028,0.006,0.062
H8,0.948,0.497,2.047,0.763,2.938,5.480

C=CN(C)CCCO

Energy above the relaxed shape: 8.745 eV

atom,x (Å),y (Å),z (Å),Fx (eV/Å),Fy (eV/Å),Fz (eV/Å)
C1,0.149,-2.327,-2.097,-5.996,11.849,17.782
C2,0.366,-0.803,-1.542,-4.981,-15.815,-0.139
N3,-0.016,-0.436,-0.334,-2.299,-3.146,1.486
C4,-1.062,-1.248,0.303,-3.002,-2.258,2.515
C5,-0.546,0.778,-0.558,6.434,9.336,3.904
C6,-0.234,1.684,0.950,0.140,1.785,-4.764
C7,1.289,1.619,1.392,-10.258,-4.418,8.535
O8,1.501,0.305,1.962,1.531,2.585,0.145
H9,-0.574,-2.793,-1.464,0.004,-0.888,-0.332
H10,0.473,-2.563,-2.843,6.371,-4.799,-14.902
H11,0.930,-0.337,-2.074,6.447,6.185,-5.599
H12,-0.830,-2.377,0.686,0.322,3.069,-0.723
H13,-1.601,-0.637,1.149,1.955,-1.125,-1.005
H14,-2.060,-1.463,-0.235,1.782,0.530,-0.692
H15,-1.462,1.077,-0.811,-4.050,-0.233,-1.395
H16,0.238,1.462,-1.205,-2.022,-1.856,1.102
H17,-0.497,2.810,0.644,0.570,-2.220,0.728
H18,-0.971,1.374,1.633,-0.387,-0.420,1.337
H19,1.136,2.369,2.148,0.936,-0.023,1.315
H20,1.774,2.061,0.776,7.073,3.837,-8.087
H21,1.079,-0.159,1.279,-0.568,-1.975,-1.213

CC[C@H](C)CCl

Energy above the relaxed shape: 4.564 eV

atom,x (Å),y (Å),z (Å),Fx (eV/Å),Fy (eV/Å),Fz (eV/Å)
C1,-0.120,-1.102,1.801,-3.660,1.568,-10.438
C2,0.494,-0.921,0.264,1.564,9.215,8.099
C3,-0.310,0.095,-0.469,5.162,-0.385,-2.746
C4,0.509,0.168,-2.049,-5.128,3.264,3.280
C5,-0.604,1.424,0.120,5.592,1.469,-9.086
Cl6,0.928,2.411,0.488,-1.341,-0.813,-0.033
H7,-0.073,-0.284,2.294,0.026,6.152,2.700
H8,-1.140,-1.352,1.640,-0.889,-0.547,0.293
H9,0.337,-1.663,2.358,4.855,-7.063,5.259
H10,0.646,-1.779,-0.072,0.963,-7.038,-3.633
H11,1.555,-0.368,0.464,-2.028,-1.608,-0.536
H12,-1.105,-0.414,-0.766,-4.395,-1.435,-1.041
H13,1.379,0.667,-1.801,1.929,0.751,-0.114
H14,0.562,-0.807,-2.380,0.193,-1.728,-0.959
H15,-0.264,0.873,-2.546,1.678,-1.388,-0.021
H16,-1.172,1.985,-0.696,1.089,-0.305,0.871
H17,-1.214,1.414,0.801,-5.610,-0.109,8.105